**Bond dissociation enthalpies, computed (isolated molecules, 298.15 K, from a machine-learned potential, ±1.7 kJ/mol)**

O=C=CCO:

bond: radicals formed; bond dissociation enthalpy (kJ/mol)
C-O: [CH2]C=C=O + [OH] (hydroxyl radical); 349.8
C-C: [CH]=C=O + [CH2]O; 376.1
C-H: O=C=C[CH]O + [H] (hydrogen atom); 376.4
C-H: O=C=[C]CO + [H] (hydrogen atom); 427.2
O-H: [O]CC=C=O + [H] (hydrogen atom); 445.0

O=C=CCl:

C-Cl: [CH]=C=O + [Cl] (chlorine atom); 328.3
C-H: O=C=[C]Cl + [H] (hydrogen atom); 421.3

O=C=CF:

C-F: [CH]=C=O + [F] (fluorine atom); 415.7
C-H: O=C=[C]F + [H] (hydrogen atom); 425.0

O=C=CO:

O-H: [O]C=C=O + [H] (hydrogen atom); 302.9
C-O: [CH]=C=O + [OH] (hydroxyl radical); 364.4
C-H: O=C=[C]O + [H] (hydrogen atom); 387.5

O=C=COC(F)(F)F:

C-O: [O]C=C=O + F[C](F)F; 289.7
C-O: [CH]=C=O + [O]C(F)(F)F; 371.7
C-H: O=C=[C]OC(F)(F)F + [H] (hydrogen atom); 413.6
C-F: O=C=CO[C](F)F + [F] (fluorine atom); 538.3

CP(C)C=CB(O)O:

C-P: [CH3] (methyl radical) + C[P]C=CB(O)O; 297.7
C-P: C[P]C + [CH]=CB(O)O; 349.9
C-H: [CH2]P(C)C=CB(O)O + [H] (hydrogen atom); 411.3
C-H: CP(C)[C]=CB(O)O + [H] (hydrogen atom); 416.5
C-H: CP(C)C=[C]B(O)O + [H] (hydrogen atom); 429.8
C-B: [CH]=CP(C)C + O[B]O; 485.4
O-H: CP(C)C=CB([O])O + [H] (hydrogen atom); 486.1
B-O: CP(C)C=C[B]O + [OH] (hydroxyl radical); 630.4

CS(=O)(=O)C=CB(O)O:

C-S: [CH3] (methyl radical) + O=[S](=O)C=CB(O)O; 304.4
C-S: C[S](=O)=O + [CH]=CB(O)O; 333.8
C-H: CS(=O)(=O)C=[C]B(O)O + [H] (hydrogen atom); 430.9
C-H: [CH2]S(=O)(=O)C=CB(O)O + [H] (hydrogen atom); 437.4
C-H: CS(=O)(=O)[C]=CB(O)O + [H] (hydrogen atom); 446.4
C-B: [CH]=CS(C)(=O)=O + O[B]O; 491.6
O-H: CS(=O)(=O)C=CB([O])O + [H] (hydrogen atom); 492.5
B-O: CS(=O)(=O)C=C[B]O + [OH] (hydroxyl radical); 629.7